Calculated vibrations (gas phase, harmonic)

C=CC(C=C)O/C=C\c1ccc(F)cc1, C13H13FO:

Frequencies (harmonic, cm-1): 16, 30, 62, 70, 88, 107, 138, 176, 248, 291, 299, 337, 354, 417, 422, 426, 466, 478, 562, 585, 631, 651, 699, 711, 723, 759, 805, 828, 853, 858, 918, 927, 952, 953, 959, 982, 995, 1014, 1016, 1034, 1041, 1112, 1116, 1156, 1168, 1180, 1224, 1264, 1288, 1300, 1312, 1321, 1324, 1339, 1360, 1438, 1450, 1459, 1462, 1551, 1632, 1656, 1690, 1695, 1708, 2999, 3143, 3160, 3163, 3167, 3173, 3181, 3188, 3208, 3215, 3239, 3239, 3257
Zero-point energy: 140.7 kcal/mol
Entropy at 298.15 K (vibrations below 60 cm^-1 counted as 60): 505.1 J/(mol K)
Rotational constants (GHz): 1.247, 0.265, 0.233

C=CC(C=C)O/C=C/c1ccco1, C11H12O2:

Frequencies (harmonic, cm-1): 41, 44, 76, 93, 103, 124, 180, 213, 232, 314, 336, 362, 429, 434, 541, 603, 613, 636, 682, 699, 736, 791, 817, 829, 871, 899, 902, 945, 950, 952, 958, 979, 1012, 1015, 1029, 1032, 1102, 1131, 1168, 1184, 1199, 1255, 1293, 1301, 1312, 1316, 1323, 1359, 1369, 1426, 1448, 1458, 1540, 1610, 1688, 1694, 1710, 3006, 3140, 3160, 3168, 3174, 3215, 3228, 3237, 3257, 3259, 3268, 3294
Zero-point energy: 126.9 kcal/mol
Entropy at 298.15 K (vibrations below 60 cm^-1 counted as 60): 472.2 J/(mol K)
Rotational constants (GHz): 1.910, 0.357, 0.312

C=CC(C=C)O/C=C\c1ccco1, C11H12O2:

Frequencies (harmonic, cm-1): 16, 44, 66, 80, 109, 118, 201, 214, 260, 289, 321, 394, 431, 492, 589, 608, 621, 654, 684, 704, 739, 754, 799, 820, 879, 900, 915, 919, 948, 951, 956, 996, 1012, 1015, 1024, 1032, 1087, 1112, 1156, 1170, 1194, 1232, 1261, 1281, 1302, 1312, 1321, 1360, 1406, 1449, 1450, 1466, 1538, 1617, 1687, 1696, 1707, 3006, 3147, 3152, 3165, 3171, 3175, 3221, 3242, 3249, 3260, 3286, 3292
Zero-point energy: 126.8 kcal/mol
Entropy at 298.15 K (vibrations below 60 cm^-1 counted as 60): 471.6 J/(mol K)
Rotational constants (GHz): 1.606, 0.393, 0.367